Conformers of CC(C)c1nnc(B(O)O)cc1/N=N/c1ccc2nocc2c1Cl, calculated (gas phase, atoms numbered as in the SMILES, hydrogens last, ±0.1 kcal/mol):

conformer: shape | energy above the lowest (kcal/mol)
1: C1-C2-C4-N5 26°; N6-C7-B8-O9 1°; C7-B8-O9-H32 -1°; C7-B8-O10-H33 180°; C11-C12-N13-N14 31°; hydrogen bond O9-H···N6 2.24 Å | 0.00
2: C1-C2-C4-N5 66°; N6-C7-B8-O9 -178°; C7-B8-O9-H32 180°; C7-B8-O10-H33 0°; C11-C12-N13-N14 28°; hydrogen bond O10-H···N6 2.24 Å | 0.10
3: C1-C2-C4-N5 -117°; N6-C7-B8-O9 1°; C7-B8-O9-H32 0°; C7-B8-O10-H33 0°; C11-C12-N13-N14 4°; hydrogen bond O9-H···N6 2.20 Å | 4.43